# Isomers (calculated, isolated molecules, 298.15 K)

## C11H13FN2O (±0.03 eV)

isomer,ΔH relative to the lowest isomer listed (eV)
CN(/C=C/C(N)=O)Cc1ccc(F)cc1,0.000
O=C(Nc1ccc(F)cc1)NC1CCC1,0.043
CN(/C=C/c1ccc(F)cc1)CC(N)=O,0.081
CN(C)/C=N/C(=O)Cc1ccc(F)cc1,0.082
CN(C)C[C@@](O)(C#N)c1ccc(F)cc1,0.767

## C11H15ClFN3O3 (±0.013 eV)

isomer,ΔH relative to the lowest isomer listed (eV)
F[C@@H](Oc1cc(Cl)[nH]n1)O[C@@H]1CC[C@H]2CCN[C@H]2O1,0.000
F[C@@H](Oc1cc(Cl)[nH]n1)O[C@H]1CC[C@@H]2CCN[C@@H]2O1,0.001
F[C@@H](Oc1cc(Cl)[nH]n1)O[C@@H]1CC[C@@H]2CCN[C@H]2O1,0.185
F[C@@H](Oc1cc(Cl)[nH]n1)O[C@@H]1CC[C@H]2CCN[C@@H]2O1,0.328

## C11H14N2O (±0.03 eV)

isomer,ΔH relative to the lowest isomer listed (eV)
NCc1cccc(/C=C\CC(N)=O)c1,0.000
C=Cc1cccc(NC(=O)CCN)c1,0.131
C=Cc1cccc(NCNC(C)=O)c1,0.171
C=CCC(=O)Nc1cccc(CN)c1,0.356
Nc1cccc(NC(=O)CC2CC2)c1,0.358
CC(=O)Nc1ncccc1C1CCC1,0.363
CN(C)c1cccc(/C=C/C(N)=O)c1,0.370
C=CCNc1cccc(NC(C)=O)c1,0.374
NC(=O)CNc1cccc(C2CC2)c1,0.420
NC(=O)c1cccc(NCC2CC2)c1,0.470
NCC(=O)Nc1cccc(C2CC2)c1,0.496
COc1cc2cccc(N(C)C)c2[nH]1,0.868

## C4H10O3 (±0.014 eV)

isomer,ΔH relative to the lowest isomer listed (eV)
CO[C@@H](O)[C@@H](C)O,0.000
COC(CO)CO,0.577
COC(CO)OC,0.767
COOC[C@@H](C)O,2.747
COC[C@@H](C)OO,2.908
COCCCOO,2.984

## C12H20S (±0.01 eV)

isomer,ΔH relative to the lowest isomer listed (eV)
C1C[C@@H]2CCS[C@@H]3CCC[C@@H]3[C@H]2C1,0.000
C1C[C@@H]2CCS[C@H]3CCC[C@@H]3[C@H]2C1,0.072
C1C[C@@H]2CCS[C@@H]3CCC[C@H]3[C@@H]2C1,0.120
C1C[C@@H]2CCS[C@@H]3CCC[C@@H]3[C@@H]2C1,0.285

## C12H12O5 (±0.012 eV)

isomer,ΔH relative to the lowest isomer listed (eV)
COc1ccc([C@@H](O)/C=C/C(=O)C(=O)O)cc1,0.000
COc1ccc([C@@H](O)/C=C\C(=O)C(=O)O)cc1,0.058